# Proton affinities, computed (isolated molecules, 298.15 K, ±1.9 kJ/mol)

## C#CCPCC(F)F

| ion formed | atom | proton affinity (kJ/mol) |
| --- | --- | --- |
| C#CC[PH2+]CC(F)F | P | 876.3 |

## NC(CF)CC(F)(F)F

| ion formed | atom | proton affinity (kJ/mol) |
| --- | --- | --- |
| [NH3+]C(CF)CC(F)(F)F | N | 883.8 |

## C#CC(N)C(=O)OCF

| ion formed | atom | proton affinity (kJ/mol) |
| --- | --- | --- |
| C#CC([NH3+])C(=O)OCF | N | 885.8 |

## NCC1CCCC1=O

| ion formed | atom | proton affinity (kJ/mol) |
| --- | --- | --- |
| [NH3+]CC1CCCC1=O | N | 949.0 |

## ClCC1COOC1

| ion formed | atom | proton affinity (kJ/mol) |
| --- | --- | --- |
| ClCC1CO[OH+]C1 | O | 776.4 |

## CCN1CCCCC1

| ion formed | atom | proton affinity (kJ/mol) |
| --- | --- | --- |
| CC[NH+]1CCCCC1 | N | 979.3 |